## Enthalpies of isomers (calculated, gas phase, 298.15 K)

### C13H18ClN (±0.03 eV)

isomer	enthalpy above the lowest of these (eV)
CC(C)CN(C)/C=C/c1ccc(Cl)cc1	0.952
Nc1ccc([C@H](Cl)CCC2CCC2)cc1	0.858
C/N=C(\Cc1ccc(Cl)cc1)C(C)(C)C	0.718
CC(C)(CN)c1ccc(Cl)c2c1CCC2	0.125
CC(C)[C@H]1C[C@H](Cl)CCc2ncccc21	0.000

### C15H19N (±0.03 eV)

isomer	enthalpy above the lowest of these (eV)
C=CC[C@H](C=C)C[C@@H](C=C)c1ccncc1	2.601
Nc1ccc(/C=C(/C2CCC2)C2CC2)cc1	2.590
C=C[C@H](C[C@@H](C=C)c1ccncc1)C(=C)C	2.452
CN(C)/C=C/C=C/C=C/Cc1ccccc1	2.280
Nc1ccccc1C#CC1CCCCCC1	1.895
C(=N\[C@H]1CC[C@H]2CC[C@@H]2C1)/c1ccccc1	1.792
CC(C)/C=C/C=C/C=C/c1ccc(N)cc1	1.542
CC(C)(C)[C@H]1CC[C@@H]1c1ccc(C#N)cc1	1.182
CC(C)(C)c1cc2cccc(C3CC3)c2[nH]1	0.910
CC(C)c1ccc2cccc(N(C)C)c2c1	0.616
CC(C)[C@H]1CC[C@H](c2ccc(C#N)cc2)C1	0.539
CCc1ccc2ccc(C(C)(C)C)cc2n1	0.000

### C6H6FN (±0.008 eV)

isomer	enthalpy above the lowest of these (eV)
N#C/C=C/C=C\CF	0.108
N#C/C=C\C=C/CF	0.084
N#C/C=C\C=C\CF	0.007
N#C/C=C/C=C/CF	0.000

### C20H34O3 (±0.014 eV)

isomer	enthalpy above the lowest of these (eV)
CC(=O)[C@H]1C[C@H](C(C)C)[C@H]2OCC[C@]2(C[C@H]2CCCCCO2)C1	0.177
CC(=O)[C@H]1C[C@H](C(C)C)[C@H]2OCC[C@@]2(C[C@H]2CCCCCO2)C1	0.054
CC(=O)[C@H]1C[C@H](C(C)C)[C@@H]2OCC[C@]2(C[C@H]2CCCCCO2)C1	0.036
CC(=O)[C@H]1C[C@H](C(C)C)[C@H]2OCC[C@@]2(C[C@@H]2CCCCCO2)C1	0.000